Calculated isomers (gas phase, 298.15 K)

C4H9NS2 (±0.3 kcal/mol)

isomer             ΔH relative to the lowest isomer listed (kcal/mol)
CS[C@@H]1C[N@]1SC  37.1
CSCC(=N)SC         3.1
NC[C@@H]1CSCS1     0.0

C13H14N2O3 (±0.8 kcal/mol)

isomer                                       ΔH relative to the lowest isomer listed (kcal/mol)
C=C/C=C(\C(=O)N(C)C)c1ccc([N+](=O)[O-])cc1   116.6
C=C/C=C(\C(=O)c1ccc([N+](=O)[O-])cc1)N(C)C   132.8
CC(=O)N[C@@H]1C(=O)NC(=O)[C@@H]1c1ccc(C)cc1  0.0